Bonds broken and formed (calculated, isolated molecules, 298.15 K, bond dissociation enthalpies in kJ/mol, ±1.8 kJ/mol):

NC(=O)C1OC1O + [H][H] -> O + NC(=O)C1CO1: ΔH -57.7 kJ/mol
  broken: O-C in NC(=O)C1OC1O 442.1, H-H in [H][H] 435.4
  formed: O-H in O 496.4, C-H in NC(=O)C1CO1 438.8